Calculated forces (±0.9 kJ/mol/Å), one bond to hydrogen stretched or pressed. Atoms in the order of the SMILES, hydrogens last

| molecule | bond | relaxed length (Å) | length (Å) | force on H, away from its neighbour (kJ/mol/Å) | energy above the relaxed shape (kJ/mol) |
| --- | --- | --- | --- | --- | --- |
| COC(=O)/C=C/C=N/[S@@](C)=O | C1–H12 | 1.083 | 0.954 | 636.9 | 36.5 |